Reaction thermochemistry (calculated, gas phase, 298.15 K, machine-learned potential, ±0.03 eV)

{"reaction": "CP(C)C(O)(C#N)CB(O)O + O = CP(C)C(O)(CB(O)O)C(N)=O", "delta_h_ev": -1.012, "delta_g_ev": -0.486, "log10_k": 8.2}
{"reaction": "CP(C)C(O)(C#N)CB(O)O = CP(C)C(C#N)=CB(O)O + O", "delta_h_ev": 0.177, "delta_g_ev": -0.310, "log10_k": 5.2}
{"reaction": "CP(C)C(O)(C#N)CB(O)O + ClCl = CP(CCl)C(O)(C#N)CB(O)O + Cl", "delta_h_ev": -1.092, "delta_g_ev": -1.067, "log10_k": 18.0}
{"reaction": "CP(C)C(O)(C#N)CB(O)O + ClCl = CP(C)C(O)(C#N)C(Cl)B(O)O + Cl", "delta_h_ev": -1.204, "delta_g_ev": -1.166, "log10_k": 19.7}
{"reaction": "CP(C)C(O)(C#N)CB(O)O + C = CC#N + CP(C)C(O)CB(O)O", "delta_h_ev": 0.042, "delta_g_ev": -0.023, "log10_k": 0.4}
{"reaction": "CP(C)C(O)(C#N)CB(O)O + C = CB(O)O + CP(C)C(C)(O)C#N", "delta_h_ev": 0.141, "delta_g_ev": 0.003, "log10_k": -0.0}
{"reaction": "CP(C)C(O)(C#N)Cc1ccncc1 + C = CC#N + CP(C)C(O)Cc1ccncc1", "delta_h_ev": 0.082, "delta_g_ev": 0.003, "log10_k": -0.0}
{"reaction": "CP(C)C(O)(C#N)Cc1ccncc1 + ClCl = CP(CCl)C(O)(C#N)Cc1ccncc1 + Cl", "delta_h_ev": -1.050, "delta_g_ev": -1.006, "log10_k": 17.0}
{"reaction": "CP(C)C(O)(C#N)Cc1ccncc1 + O[N+](=O)[O-] = CP(C)C(O)(C#N)Cc1ccncc1[N+](=O)[O-] + O", "delta_h_ev": -1.167, "delta_g_ev": -1.067, "log10_k": 18.0}
{"reaction": "CP(C)C(O)(C#N)Cc1ccncc1 + C = CCc1ccncc1 + CP(C)C(O)C#N", "delta_h_ev": 0.343, "delta_g_ev": 0.195, "log10_k": -3.3}
{"reaction": "CP(C)C(O)(C#N)Cc1ccncc1 = CP(C)C(C#N)=Cc1ccncc1 + O", "delta_h_ev": 0.150, "delta_g_ev": -0.345, "log10_k": 5.8}
{"reaction": "CP(C)C(O)(C#N)Cc1ccncc1 + O = CP(C)C(O)(Cc1ccncc1)C(N)=O", "delta_h_ev": -0.987, "delta_g_ev": -0.451, "log10_k": 7.6}
{"reaction": "CP(C)C(O)(C#N)Cc1ccncc1 + ClCl = CP(C)C(O)(C#N)Cc1ccnc(Cl)c1 + Cl", "delta_h_ev": -1.314, "delta_g_ev": -1.281, "log10_k": 21.7}
{"reaction": "CP(C)C(O)(C#N)Cc1ccncc1 + ClCl = CP(C)C(O)(C#N)Cc1ccncc1Cl + Cl", "delta_h_ev": -1.214, "delta_g_ev": -1.181, "log10_k": 20.0}
{"reaction": "CP(C)CC(O)(O)C#N = CP(C)C=C(O)C#N + O", "delta_h_ev": 0.485, "delta_g_ev": -0.027, "log10_k": 0.5}
{"reaction": "CP(C)CC(O)(O)C#N + ClCl = CP(C)C(Cl)C(O)(O)C#N + Cl", "delta_h_ev": -1.120, "delta_g_ev": -1.084, "log10_k": 18.3}
{"reaction": "CP(C)CC(O)(O)C#N + ClCl = CP(CCl)CC(O)(O)C#N + Cl", "delta_h_ev": -1.157, "delta_g_ev": -1.122, "log10_k": 19.0}
{"reaction": "CP(C)CC(O)(O)C#N + O = CP(C)CC(O)(O)C(N)=O", "delta_h_ev": -1.065, "delta_g_ev": -0.562, "log10_k": 9.5}
{"reaction": "CP(C)CC(O)(O)C#N + C = CCP(C)C + N#CC(O)O", "delta_h_ev": 0.474, "delta_g_ev": 0.348, "log10_k": -5.9}
{"reaction": "CP(C)CC(O)(O)C#N + C = CC(O)(O)C#N + CP(C)C", "delta_h_ev": 0.143, "delta_g_ev": 0.062, "log10_k": -1.0}
{"reaction": "CS(=O)(=O)C(O)(C#N)CN = CS(=O)(=O)C(C#N)=CN + O", "delta_h_ev": -0.044, "delta_g_ev": -0.550, "log10_k": 9.3}
{"reaction": "CS(=O)(=O)C(O)(C#N)CN + C = CC#N + CS(=O)(=O)C(O)CN", "delta_h_ev": -0.156, "delta_g_ev": -0.216, "log10_k": 3.7}
{"reaction": "CS(=O)(=O)C(O)(C#N)CN + ClCl = N#CC(O)(CN)S(=O)(=O)CCl + Cl", "delta_h_ev": -0.874, "delta_g_ev": -0.835, "log10_k": 14.1}
{"reaction": "CS(=O)(=O)C(O)(C#N)CN + O = CS(=O)(=O)C(O)(CN)C(N)=O", "delta_h_ev": -1.027, "delta_g_ev": -0.516, "log10_k": 8.7}
{"reaction": "CS(=O)(=O)C(O)(C#N)CN + C = CCN + CS(=O)(=O)C(O)C#N", "delta_h_ev": 0.550, "delta_g_ev": 0.417, "log10_k": -7.1}
{"reaction": "CS(=O)(=O)C(O)(C#N)CN + ClCl = CS(=O)(=O)C(O)(C#N)C(N)Cl + Cl", "delta_h_ev": -1.169, "delta_g_ev": -1.141, "log10_k": 19.3}